## Geometry and vibrations, computed (gas phase, Å, at the energy minimum)

### CC(C)[C@@H]1C[C@@H](Cl)OC1=O, C7H11ClO2

21
CC(C)[C@@H]1C[C@@H](Cl)OC1=O C7H11ClO2
C -0.680 1.848 -0.314
C 0.118 0.741 -0.995
C -0.678 0.116 -2.134
C 0.588 -0.338 -0.022
C -0.464 -1.078 0.797
C 0.336 -1.493 2.021
Cl 1.177 -3.055 1.731
O 1.284 -0.477 2.230
C 1.507 0.204 1.056
O 2.310 1.081 0.988
H -0.133 2.282 0.522
H -1.641 1.481 0.050
H -0.888 2.645 -1.026
H 1.026 1.188 -1.405
H -0.959 0.873 -2.865
H -0.101 -0.653 -2.647
H -1.597 -0.342 -1.762
H 1.184 -1.072 -0.573
H -0.910 -1.930 0.294
H -1.252 -0.397 1.119
H -0.229 -1.626 2.935

Frequencies (harmonic, cm-1): 65, 69, 105, 162, 203, 241, 258, 310, 355, 385, 400, 494, 557, 583, 673, 717, 773, 815, 873, 935, 957, 975, 991, 1002, 1039, 1095, 1112, 1165, 1173, 1206, 1231, 1277, 1302, 1310, 1351, 1370, 1376, 1394, 1411, 1428, 1490, 1495, 1506, 1517, 1517, 1869, 3030, 3035, 3039, 3052, 3072, 3103, 3111, 3116, 3122, 3155, 3165
Zero-point energy: 457.8 kJ/mol
Entropy at 298.15 K (vibrations below 60 cm^-1 counted as 60): 417.9 J/(mol K)
Rotational constants (GHz): 1.852, 0.777, 0.640

### CC(C)[C@@H]1C[C@H](Cl)OC1=O, C7H11ClO2

21
CC(C)[C@@H]1C[C@H](Cl)OC1=O C7H11ClO2
C -2.033 0.428 -0.007
C -0.767 -0.270 -0.493
C -1.096 -1.701 -0.901
C 0.311 -0.230 0.610
C 0.812 1.166 0.984
C 2.084 1.314 0.160
Cl 1.765 2.100 -1.425
O 2.577 0.019 -0.044
C 1.594 -0.919 0.179
O 1.819 -2.082 0.046
H -2.799 0.392 -0.781
H -2.428 -0.076 0.877
H -1.868 1.475 0.243
H -0.383 0.268 -1.363
H -0.231 -2.228 -1.292
H -1.470 -2.264 -0.044
H -1.874 -1.696 -1.664
H -0.073 -0.770 1.475
H 0.109 1.967 0.783
H 1.087 1.201 2.038
H 2.863 1.908 0.621

Frequencies (harmonic, cm-1): 29, 75, 95, 186, 227, 232, 276, 316, 362, 367, 385, 433, 525, 667, 686, 693, 790, 823, 871, 923, 938, 975, 984, 996, 1057, 1111, 1132, 1148, 1173, 1199, 1241, 1253, 1294, 1320, 1344, 1360, 1376, 1389, 1412, 1430, 1488, 1494, 1501, 1513, 1519, 1862, 3032, 3035, 3050, 3069, 3081, 3105, 3111, 3121, 3145, 3158, 3161
Zero-point energy: 457.8 kJ/mol
Entropy at 298.15 K (vibrations below 60 cm^-1 counted as 60): 417.0 J/(mol K)
Rotational constants (GHz): 1.456, 0.965, 0.734

### CC(C)[C@@H]1C[C@@H](N(C)C)C(=O)O1, C9H17NO2

29
CC(C)[C@@H]1C[C@@H](N(C)C)C(=O)O1 C9H17NO2
C 2.807 -0.220 1.503
C 1.966 -1.123 0.608
C 2.817 -1.743 -0.492
C 0.810 -0.329 0.028
C -0.178 0.222 1.060
C -1.553 0.053 0.424
N -2.110 1.284 -0.123
C -3.496 1.115 -0.543
C -1.319 1.845 -1.207
C -1.299 -1.015 -0.646
O -2.116 -1.613 -1.289
O 0.029 -1.186 -0.834
H 3.645 -0.776 1.921
H 2.231 0.193 2.330
H 3.217 0.612 0.927
H 1.531 -1.924 1.215
H 2.225 -2.392 -1.132
H 3.262 -0.964 -1.114
H 3.628 -2.327 -0.059
H 1.211 0.468 -0.605
H -0.120 -0.380 1.968
H 0.020 1.258 1.325
H -2.282 -0.341 1.129
H -4.080 0.722 0.288
H -3.896 2.091 -0.815
H -3.607 0.435 -1.395
H -0.311 2.068 -0.863
H -1.256 1.185 -2.084
H -1.776 2.781 -1.522

Frequencies (harmonic, cm-1): 53, 73, 84, 129, 155, 192, 222, 241, 254, 264, 278, 300, 363, 372, 396, 416, 442, 479, 539, 675, 694, 734, 803, 842, 902, 932, 942, 967, 976, 1008, 1054, 1066, 1081, 1102, 1125, 1148, 1171, 1195, 1203, 1215, 1228, 1253, 1280, 1311, 1315, 1336, 1355, 1373, 1392, 1408, 1418, 1426, 1446, 1474, 1492, 1492, 1496, 1500, 1507, 1513, 1513, 1522, 1526, 1827, 2958, 3002, 3019, 3031, 3033, 3039, 3062, 3086, 3088, 3098, 3103, 3108, 3121, 3124, 3129, 3131, 3138
Zero-point energy: 674.5 kJ/mol
Entropy at 298.15 K (vibrations below 60 cm^-1 counted as 60): 466.1 J/(mol K)
Rotational constants (GHz): 1.799, 0.579, 0.506

### CC(C)[C@@H]1C[C@H](N(C)C)C(=O)O1, C9H17NO2

29
CC(C)[C@@H]1C[C@H](N(C)C)C(=O)O1 C9H17NO2
C 3.439 -0.804 -0.036
C 2.345 0.229 -0.268
C 2.686 1.130 -1.449
C 1.006 -0.440 -0.504
C -0.188 0.493 -0.665
C -1.344 -0.371 -0.182
N -2.527 0.337 0.251
C -2.360 1.052 1.508
C -3.699 -0.528 0.305
C -0.658 -1.263 0.861
O -1.165 -1.879 1.754
O 0.678 -1.258 0.647
H 4.389 -0.313 0.176
H 3.574 -1.422 -0.927
H 3.195 -1.458 0.798
H 2.239 0.843 0.632
H 3.662 1.591 -1.302
H 2.730 0.550 -2.373
H 1.955 1.926 -1.583
H 1.084 -1.114 -1.365
H -0.062 1.361 -0.016
H -0.321 0.840 -1.685
H -1.642 -1.041 -0.994
H -2.219 0.382 2.364
H -3.249 1.656 1.682
H -1.510 1.729 1.449
H -4.577 0.084 0.503
H -3.624 -1.299 1.079
H -3.834 -1.012 -0.661

Frequencies (harmonic, cm-1): 50, 69, 90, 116, 162, 199, 226, 228, 240, 242, 284, 295, 361, 371, 382, 411, 460, 496, 536, 613, 648, 734, 819, 845, 899, 934, 938, 975, 982, 1033, 1057, 1071, 1084, 1121, 1127, 1156, 1163, 1192, 1201, 1210, 1225, 1235, 1295, 1311, 1325, 1333, 1355, 1370, 1402, 1408, 1421, 1428, 1444, 1474, 1488, 1496, 1496, 1501, 1507, 1513, 1518, 1522, 1532, 1835, 2997, 3005, 3008, 3028, 3031, 3031, 3036, 3066, 3084, 3091, 3102, 3107, 3118, 3120, 3127, 3136, 3141
Zero-point energy: 674.0 kJ/mol
Entropy at 298.15 K (vibrations below 60 cm^-1 counted as 60): 468.3 J/(mol K)
Rotational constants (GHz): 1.891, 0.542, 0.471